## Electron affinities of radicals (computed, gas phase, 298.15 K, from a machine-learned potential, ±2 kJ/mol)

| radical | anion | electron affinity (kJ/mol) |
| --- | --- | --- |
| CC1([CH]C(=O)O)OCCO1 | CC1([CH-]C(=O)O)OCCO1 | 201 |
| CC1(CC([O])=O)OCCO1 | CC1(CC(=O)[O-])OCCO1 | 336 |